(BeS)8 clusters by shape (machine-learned potential, ±0.017 eV), calculated:

| shape | neighbours per atom | length × width × height (Å) | energy above the lowest (eV) |
| --- | --- | --- | --- |
| hollow cage | 3.0 | 5.4 × 3.5 × 3.5 | 0.00 |
| stack of 2 rings of 8 atoms | 3.0 | 4.9 × 4.9 × 2.6 | 0.89 |
| block of 2 × 2 × 4 atoms | 3.5 | 6.2 × 2.7 × 2.7 | 2.65 |

Lowest (Å):
16
Be8S8
S      -0.174     -1.730      2.570
Be     -1.200     -0.003      2.296
Be      1.043     -0.168      2.208
S       0.043      1.530      2.688
Be     -0.921     -1.662      0.687
S      -2.465     -0.334      0.769
S       2.196      0.286      0.627
S       0.119     -2.299     -0.900
Be      1.446     -0.752     -0.911
Be      0.652      1.610      0.757
Be     -1.822      0.820     -0.734
S      -0.493      2.366     -0.700
Be     -0.329     -1.029     -2.393
S      -1.887      0.214     -2.667
S       1.374     -0.001     -2.792
Be     -0.157      1.212     -2.312

* * *

(CaO)8 clusters by shape (±1.7 kJ/mol):

| shape | neighbours per atom | length × width × height (Å) | energy above the lowest (kJ/mol) |
| --- | --- | --- | --- |
| block of 2 × 2 × 4 atoms | 3.5 | 6.7 × 2.4 × 2.4 | 0 |
| stack of 2 rings of 8 atoms | 3.0 | 5.2 × 5.2 × 2.3 | 164 |
| hollow cage | 3.0 | 5.7 × 4.0 × 4.0 | 88 |

Lowest (Å):
atom,x,y,z
O,1.699,1.335,-2.072
Ca,-0.089,2.363,-1.490
Ca,0.839,-0.662,-1.645
O,-0.260,-4.271,1.597
O,-2.801,-3.467,0.257
O,1.669,-0.401,0.485
O,-0.113,-2.605,-1.004
O,-1.141,-1.310,1.721
Ca,2.531,1.531,-0.107
Ca,0.795,-2.388,1.098
Ca,-1.038,-4.501,-0.387
O,-1.045,0.459,-0.947
Ca,-2.032,-1.493,-0.392
O,0.737,2.546,0.479
Ca,-2.030,-3.250,2.245
Ca,-0.232,0.685,1.193

* * *

(MgS)10 clusters by shape (±0.017 eV):

shape                         neighbours per atom  length × width × height (Å)  energy above the lowest of the shapes tried (eV)
stack of 2 rings of 10 atoms  3.0                  7.7 × 7.3 × 2.9              1.65
hollow cage                   3.0                  6.7 × 6.7 × 5.2              0.19
block of 2 × 2 × 5 atoms      3.6                  9.7 × 2.9 × 2.9              0.00

Lowest (Å):
20
Mg10S10
Mg      0.254      0.241      0.389
S      -0.160     -0.169      2.677
Mg      0.178      0.168      5.016
S      -0.157     -0.162      7.354
Mg      0.255      0.257      9.641
S      -0.080      2.590      0.183
Mg      0.139      2.378      2.610
S      -0.141      2.659      5.011
Mg      0.135      2.385      7.412
S      -0.086      2.605      9.838
S       2.604     -0.094      0.189
Mg      2.387      0.131      2.615
S       2.669     -0.139      5.017
Mg      2.389      0.144      7.418
S       2.605     -0.070      9.845
Mg      2.270      2.257      0.384
S       2.685      2.677      2.671
Mg      2.349      2.352      5.012
S       2.681      2.690      7.352
Mg      2.264      2.278      9.640

* * *

(NaCl)3 clusters by shape (machine-learned potential, ±0.017 eV):

shape: flat ring, flat sheet, chain
neighbours per atom: 2.0, 2.3, 1.7
length × width × height (Å): 4.9 × 4.6 × 0.0, 5.1 × 3.0 × 0.0, 12.4 × 0.1 × 0.0
energy above the lowest (eV): 0.00, 0.04, 1.61

Lowest (Å):
6
Na3Cl3
Na      2.304     -0.724      3.626
Na      0.511     -1.576      0.151
Na      1.109      2.240      1.219
Cl      0.185      0.791     -0.609
Cl      2.201      1.774      3.427
Cl      1.546     -2.628      2.180